**Tautomeric equilibria, calculated (gas phase, 298.15 K, from a machine-learned potential, ±0.8 kcal/mol)**

tautomer A                                     tautomer B                                  ΔH (A to B) (kcal/mol)  ΔG (A to B) (kcal/mol)  B at equilibrium (%)
C#CON=CC1CCCCC1=C(O)Oc1cccnc1                  C#CON=CC1CCCCC1C(=O)Oc1cccnc1               -23.0                   -22.9                   >99
C#COC1=C(C(O)C=C)C(C)C(=O)C([N+](=O)[O-])C1=C  C#COc1c(C)c([N+](=O)[O-])c(O)c(C)c1C(O)C=C  -25.8                   -24.8                   >99
C#COC1=C(C(O)C=C)C(C)C(=O)C([N+](=O)[O-])=C1C  C#COc1c(C)c([N+](=O)[O-])c(O)c(C)c1C(O)C=C  -21.7                   -20.2                   >99
C#COC1=C(C(O)C=C)C(C)=C(O)C([N+](=O)[O-])C1=C  C#COc1c(C)c([N+](=O)[O-])c(O)c(C)c1C(O)C=C  -28.2                   -27.5                   >99